Calculated positions (Å), relaxed molecules. Atoms in no particular order

Positions:
H1 -0.346 -0.174 1.753
C2 0.857 -1.544 -1.163
C3 0.914 -0.909 0.197
H4 1.673 -0.125 0.166
H5 -1.162 -0.074 -1.577
C6 -0.426 -0.361 0.685
H7 -1.133 2.981 -0.001
H8 -1.203 -1.113 0.530
O9 2.016 -2.127 -1.495
H10 -1.184 2.873 2.784
H11 1.292 -1.668 0.883
O12 -0.103 -1.560 -1.899
S13 -0.083 2.440 2.155
C14 -0.855 0.913 0.021
H15 1.899 -2.497 -2.380
C16 -0.801 2.132 0.579
O17 -1.353 0.812 -1.238

Bonds of each atom but hydrogen, with their lengths:
C2: C3 1.502, O9 1.339, O12 1.210
C3: C2 1.502, H4 1.092, C6 1.528, H11 1.091
C6: H1 1.087, C3 1.528, H8 1.092, C14 1.499
O9: C2 1.339, H15 0.966
O12: C2 1.210
S13: H10 1.340, C16 1.759
C14: C6 1.499, C16 1.342, O17 1.358
C16: H7 1.080, S13 1.759, C14 1.342
O17: H5 0.968, C14 1.358

Double bonds: C2=O12, C14=C16

SMILES: O=C(O)CC/C(O)=C\S

Atoms in the order of the SMILES: O12, C2, O9, C3, C6, C14, O17, C16, S13

Positions:
H1 1.726 -3.229 1.887
Br2 -0.829 -1.832 2.024
C3 -0.930 0.971 -2.376
C4 -0.043 0.607 -0.150
H5 -1.188 1.466 1.446
C6 -1.112 1.329 0.376
C7 0.035 0.439 -1.532
C8 -1.988 1.682 -1.825
F9 2.279 -1.534 2.767
Cl10 -3.200 2.350 -2.865
H11 1.982 0.093 0.292
C12 0.993 -0.013 0.744
H13 -0.866 0.844 -3.446
H14 0.581 -2.010 0.011
H15 0.865 -0.109 -1.960
H16 -2.918 2.426 -0.046
H17 1.019 0.484 1.713
C18 0.761 -1.502 0.956
C19 1.926 -2.188 1.638
C20 -2.087 1.869 -0.453
F21 2.996 -2.143 0.798

Bonds of each atom but hydrogen, with their lengths:
Br2: C18 1.944
C3: C7 1.388, C8 1.389, H13 1.079
C4: C6 1.393, C7 1.394, C12 1.502
C6: C4 1.393, H5 1.081, C20 1.389
C7: C3 1.388, C4 1.394, H15 1.083
C8: C3 1.389, Cl10 1.731, C20 1.388
F9: C19 1.352
Cl10: C8 1.731
C12: C4 1.502, H11 1.093, H17 1.089, C18 1.522
C18: Br2 1.944, C12 1.522, H14 1.088, C19 1.514
C19: H1 1.089, F9 1.352, C18 1.514, F21 1.361
C20: C6 1.389, C8 1.388, H16 1.080
F21: C19 1.361

Aromatic bonds: C3:C7, C3:C8, C4:C6, C4:C7, C6:C20, C8:C20

SMILES: FC(F)[C@@H](Br)Cc1ccc(Cl)cc1

Atoms in the order of the SMILES: F9, C19, F21, C18, Br2, C12, C4, C6, C20, C8, Cl10, C3, C7

Positions:
C1 1.499 0.399 0.272
H2 -0.979 0.906 -0.791
H3 1.314 1.006 -1.766
H4 1.485 -0.731 -1.541
C5 -1.009 -1.216 -0.458
C6 1.667 1.831 2.217
H7 -2.985 -1.236 -1.300
H8 -2.669 -0.159 1.400
H9 0.717 2.394 0.379
H10 1.467 2.780 2.696
H11 -1.094 1.024 -4.175
H12 -4.003 -0.089 0.478
O13 -0.875 1.164 -3.246
N14 -2.994 -0.104 0.443
C15 -2.522 -1.265 -0.314
H16 -2.801 -2.221 0.143
C17 1.017 0.168 -1.134
H18 2.679 1.001 3.921
C19 2.349 0.833 2.907
C20 2.182 -0.593 0.971
C21 -0.903 -0.055 -2.664
C22 1.247 1.614 0.911
H23 -0.665 -2.116 -0.971
C24 2.606 -0.380 2.280
H25 2.385 -1.539 0.487
O26 -1.176 -1.052 -3.284
H27 3.137 -1.161 2.807
H28 -0.558 -1.215 0.538
C29 -0.516 0.011 -1.208

Bonds of each atom but hydrogen, with their lengths:
C1: C17 1.504, C20 1.393, C22 1.396
C5: C15 1.521, H23 1.092, H28 1.093, C29 1.520
C6: H10 1.082, C19 1.392, C22 1.389
O13: H11 0.965, C21 1.351
N14: H8 1.012, H12 1.010, C15 1.464
C15: C5 1.521, H7 1.090, N14 1.464, H16 1.096
C17: C1 1.504, H3 1.091, H4 1.092, C29 1.543
C19: C6 1.392, H18 1.079, C24 1.389
C20: C1 1.393, C24 1.392, H25 1.082
C21: O13 1.351, O26 1.205, C29 1.508
C22: C1 1.396, C6 1.389, H9 1.083
C24: C19 1.389, C20 1.392, H27 1.082
O26: C21 1.205
C29: H2 1.091, C5 1.520, C17 1.543, C21 1.508

Double bond: C21=O26
Aromatic bonds: C1:C20, C1:C22, C6:C19, C6:C22, C19:C24, C20:C24

SMILES: NCC[C@@H](Cc1ccccc1)C(=O)O

Atoms in the order of the SMILES: N14, C15, C5, C29, C17, C1, C20, C24, C19, C6, C22, C21, O26, O13

Positions:
H1 1.099 2.601 -2.760
H2 1.309 -3.093 1.090
H3 -1.289 3.162 2.054
C4 0.508 -2.452 0.748
C5 -0.320 -0.446 -2.311
H6 -2.161 -1.117 1.982
H7 -1.572 -0.840 0.333
C8 0.930 1.614 -2.354
O9 -0.410 0.842 2.859
H10 2.162 -0.515 -0.021
C11 1.533 -0.148 -0.820
H12 -0.756 1.200 -3.616
H13 -0.009 -1.057 3.422
H14 -0.777 -2.625 -0.972
H15 0.297 2.841 1.326
C16 0.247 -2.332 -0.731
C17 -0.914 0.573 1.791
C18 1.752 1.120 -1.346
C19 0.494 -0.948 -1.298
C20 -0.108 0.825 -2.836
C21 -0.776 2.811 1.163
C22 -1.296 -0.828 1.381
C23 -0.165 -1.772 1.678
H24 -1.135 -1.052 -2.687
O25 0.137 -1.916 3.002
H26 0.887 -3.044 -1.255
H27 2.565 1.724 -0.966
H28 -1.051 3.403 0.297
O29 -1.184 1.472 0.850

Bonds of each atom but hydrogen, with their lengths:
C4: H2 1.081, C16 1.507, C23 1.334
C5: C19 1.393, C20 1.391, H24 1.083
C8: H1 1.081, C18 1.391, C20 1.390
O9: C17 1.211
C11: H10 1.081, C18 1.390, C19 1.396
C16: C4 1.507, H14 1.092, C19 1.516, H26 1.091
C17: O9 1.211, C22 1.509, O29 1.329
C18: C8 1.391, C11 1.390, H27 1.082
C19: C5 1.393, C11 1.396, C16 1.516
C20: C5 1.391, C8 1.390, H12 1.081
C21: H3 1.086, H15 1.086, H28 1.084, O29 1.434
C22: H6 1.092, H7 1.084, C17 1.509, C23 1.503
C23: C4 1.334, C22 1.503, O25 1.366
O25: H13 0.967, C23 1.366
O29: C17 1.329, C21 1.434

Double bonds: C4=C23, O9=C17
Aromatic bonds: C5:C19, C5:C20, C8:C18, C8:C20, C11:C18, C11:C19

SMILES: COC(=O)C/C(O)=C\Cc1ccccc1

Atoms in the order of the SMILES: C21, O29, C17, O9, C22, C23, O25, C4, C16, C19, C5, C20, C8, C18, C11

Positions:
H1 1.140 -1.086 -1.380
C2 0.583 0.161 1.010
C3 1.031 -2.318 0.464
H4 -2.232 2.641 -1.625
C5 0.478 -1.701 -0.790
C6 0.078 -1.165 0.563
H7 -1.347 0.551 -0.833
C8 0.116 1.341 0.570
H9 -0.254 -2.262 -1.351
C10 -0.935 1.463 -0.419
Cl11 -0.935 4.169 -0.364
H12 0.680 -3.298 0.746
C13 -1.450 2.606 -0.884
H14 -0.929 -1.409 0.881
H15 2.066 -2.117 0.701
H16 0.537 2.257 0.962
H17 1.373 0.166 1.751

Bonds of each atom but hydrogen, with their lengths:
C2: C6 1.488, C8 1.343, H17 1.083
C3: C5 1.503, C6 1.499, H12 1.078, H15 1.081
C5: H1 1.079, C3 1.503, C6 1.509, H9 1.079
C6: C2 1.488, C3 1.499, C5 1.509, H14 1.084
C8: C2 1.343, C10 1.448, H16 1.082
C10: H7 1.083, C8 1.448, C13 1.337
Cl11: C13 1.726
C13: H4 1.078, C10 1.337, Cl11 1.726

Double bonds: C2=C8, C10=C13

SMILES: Cl/C=C\C=C/C1CC1

Atoms in the order of the SMILES: Cl11, C13, C10, C8, C2, C6, C5, C3

Positions:
H1 0.452 -1.620 -4.227
H2 1.362 -1.191 1.597
C3 -0.646 1.993 0.803
C4 0.795 -0.297 1.366
H5 0.627 0.084 -2.434
C6 0.041 1.892 2.015
C7 0.120 -0.214 0.156
C8 -1.193 -1.920 -2.818
H9 0.422 3.823 4.591
H10 -1.146 1.052 -1.043
C11 0.765 0.742 2.301
C12 -0.605 0.956 -0.108
Cl13 -1.999 -0.450 -3.489
H14 1.964 -1.011 -2.090
H15 -1.745 -2.755 -3.239
H16 1.694 2.771 3.931
H17 -2.027 -1.279 -0.913
C18 0.181 -1.331 -0.850
C19 -1.205 -1.883 -1.287
H20 -1.205 2.896 0.600
H21 0.746 -2.150 -0.401
H22 -1.346 -2.896 -0.907
C23 0.880 -0.943 -2.168
C24 0.283 -1.901 -3.190
H25 0.680 -2.909 -3.035
H26 0.247 2.057 4.684
O27 -0.063 2.966 2.844
C28 0.619 2.886 4.079
H29 1.302 0.633 3.230

Bonds of each atom but hydrogen, with their lengths:
C3: C6 1.397, C12 1.381, H20 1.081
C4: H2 1.084, C7 1.388, C11 1.398
C6: C3 1.397, C11 1.389, O27 1.361
C7: C4 1.388, C12 1.402, C18 1.504
C8: Cl13 1.806, H15 1.086, C19 1.531, C24 1.522
C11: C4 1.398, C6 1.389, H29 1.079
C12: C3 1.381, C7 1.402, H10 1.084
Cl13: C8 1.806
C18: C7 1.504, C19 1.555, H21 1.092, C23 1.542
C19: C8 1.531, H17 1.086, C18 1.555, H22 1.091
C23: H5 1.091, H14 1.089, C18 1.542, C24 1.523
C24: H1 1.088, C8 1.522, C23 1.523, H25 1.094
O27: C6 1.361, C28 1.413
C28: H9 1.086, H16 1.091, H26 1.092, O27 1.413

Aromatic bonds: C3:C6, C3:C12, C4:C7, C4:C11, C6:C11, C7:C12

SMILES: COc1ccc([C@@H]2CC[C@H](Cl)C2)cc1

Atoms in the order of the SMILES: C28, O27, C6, C3, C12, C7, C18, C23, C24, C8, Cl13, C19, C4, C11